Reaction thermochemistry (calculated, gas phase, 298.15 K, machine-learned potential, ±2 kJ/mol)

reaction	type	heat of reaction (kJ/mol)
CC(=O)OCCCCO + methane, C = 1-propanol, CCCO + ethyl acetate, CCOC(C)=O	exchange of groups with methane	12
CC(=O)OCCF + chlorine, ClCl = CC(=O)OCC(F)Cl + hydrogen chloride, Cl	chlorination of a saturated carbon	-127
CC(=O)OCC[N+](=O)[O-] + 3 hydrogen, [H][H] = CC(=O)OCCN + 2 water, O	reduction of the nitro group with hydrogen	-436
CC(C)(C)CCC#N + water, O = CC(C)(C)CCC(N)=O	addition of water to the C≡N bond	-69
CC(C)(C)CCC(=O)O + chlorine, ClCl = CC(C)(C)C(Cl)CC(=O)O + hydrogen chloride, Cl	chlorination of a saturated carbon	-125
CC(C)(C)CCCN + methane, C = ethane, CC + CC(C)CCCN	exchange of groups with methane	20
CC(C)(C)CCCO + chlorine, ClCl = CC(C)(C)CCC(O)Cl + hydrogen chloride, Cl	chlorination of a saturated carbon	-148
CC(C)(C)CCCl + chlorine, ClCl = CC(C)(CCl)CCCl + hydrogen chloride, Cl	chlorination of a saturated carbon	-120
CC(C)(C)CCN + methane, C = neopentane, CC(C)(C)C + ethylamine, CCN	exchange of groups with methane	4
CC(C)CCC(N)=O + water, O = CC(C)CCC(=O)O + ammonia, N	hydrolysis of the C(=O)-N bond	2
CC(C)CCC=O + methylamine, CN = CN=CCCC(C)C + water, O	imine formation with methylamine	-20
CC(C)CCCO + methane, C = isobutane, CC(C)C + 1-propanol, CCCO	exchange of groups with methane	8